# Enthalpies of isomers of C4H7NO2S (computed, gas phase, 298.15 K, ±0.18 kcal/mol)

isomer	enthalpy above the lowest of these (kcal/mol)
O=C(O)C[N@]1C[C@@H]1S	0.0
O=C(O)C[N@]1C[C@H]1S	0.6